**Bonds broken and formed, calculated (isolated molecules, 298.15 K, bond dissociation enthalpies in kcal/mol, ±0.4 kcal/mol)**

N#CCSCO + methane, C -> CSCO + acetonitrile, CC#N: ΔH -0.4 kcal/mol
  broken: S-C in N#CCSCO 65.5, C-H in methane, C 104.7
  formed: S-C in CSCO 74.3, C-H in acetonitrile, CC#N 96.3